**Heats of reaction (calculated, gas phase, 298.15 K, ±0.7 kcal/mol)**

reaction: type; heat of reaction (kcal/mol)
CC(CO)c1ccc(C#N)cc1 + O → CC(CO)c1ccc(C(N)=O)cc1: addition of water to the C≡N bond; -17.6
CC(CO)c1ccc(C(F)(F)F)cc1 + O[N+](=O)[O-] → CC(CO)c1ccc(C(F)(F)F)c([N+](=O)[O-])c1 + O: nitration of the aromatic ring with nitric acid; -21.9
CC(CO)c1ccc(Cl)cc1 + C → CCCO + Cc1ccc(Cl)cc1: exchange of groups with methane; 4.8
CC(CO)c1ccc(F)cc1 → CC(C=O)c1ccc(F)cc1 + [H][H]: loss of hydrogen from the alcohol; 17.7
CC(CO)c1ccc([N+](=O)[O-])cc1 + C → CCO + CCc1ccc([N+](=O)[O-])cc1: exchange of groups with methane; 4.1
CC(CO)c1ccco1 → C=C(C)c1ccco1 + O: loss of water; 4.6